Computed geometry of CC(C)c1ccc2c(S)c[nH]c2c1, C11H13NS (isolated molecules, Å, at the energy minimum)

Rotational constants (GHz): 1.737, 0.362, 0.321

26
CC(C)c1ccc2c(S)c[nH]c2c1 C11H13NS
C 0.760 -1.262 -1.027
H -1.298 3.775 -1.247
C -2.706 1.427 -1.097
C -1.421 1.802 -0.360
C 1.962 -2.652 0.828
C 0.651 -0.858 1.355
C -0.540 0.598 -0.117
H 0.233 3.193 -0.577
H 0.978 -1.085 3.438
H -1.700 2.198 0.620
H -2.485 1.048 -2.095
H -0.542 0.824 2.019
H 2.446 -3.064 2.947
C 1.132 -1.619 0.274
H 3.782 -3.230 -0.532
N 1.156 -1.413 2.509
H -0.351 0.116 -2.209
C -0.063 -0.167 -1.205
S 2.768 -3.950 -0.031
H -3.350 2.300 -1.207
H -3.257 0.657 -0.559
C -0.667 2.896 -1.114
H -0.367 2.545 -2.102
C -0.183 0.247 1.176
C 1.947 -2.488 2.187
H 1.112 -1.838 -1.872